**Deprotonation enthalpies (calculated, gas phase, 298.15 K, from a machine-learned potential, ±2 kJ/mol)**

COOCC(=O)CO:

ion formed: atom, deprotonation enthalpy (kJ/mol)
- COOCC(=O)[CH-]O: C, 1481
- COOCC(=O)C[O-]: O, 1522

CC(=O)OC1COC(OS(=O)(=O)O)C1:

- CC(=O)OC1COC(OS(=O)(=O)[O-])C1: O, 1302
- [CH2-]C(=O)OC1COC(OS(=O)(=O)O)C1: C, 1489